Conformers (calculated, gas phase, atoms numbered as in the SMILES, hydrogens last, from a machine-learned potential, ±0.1 kcal/mol)

N#C[C@@](O)(CB(O)O)OC(F)(F)F

conformer: shape | ΔE (kcal/mol)
1: C2-C3-O4-H14 168°; C2-C3-C5-B6 -180°; C3-C5-B6-O7 37°; C5-B6-O7-H17 -180°; C5-B6-O8-H18 4°; hydrogen bond O4-H···O7 1.91 Å | 0.00
2: C2-C3-O4-H14 -47°; C2-C3-C5-B6 -62°; C3-C5-B6-O7 47°; C5-B6-O7-H17 -1°; C5-B6-O8-H18 -177° | 1.13
3: C2-C3-O4-H14 -46°; C2-C3-C5-B6 62°; C3-C5-B6-O7 -47°; C5-B6-O7-H17 1°; C5-B6-O8-H18 177° | 1.16

N#C[C@@](O)(CB(O)O)c1ccc(N)cc1

1: C2-C3-O4-H16 -67°; C2-C3-C5-B6 -171°; C3-C5-B6-O7 43°; C5-B6-O7-H19 -4°; C5-B6-O8-H20 -176°; hydrogen bond O7-H···O4 1.98 Å | 0.00
2: C2-C3-O4-H16 50°; C2-C3-C5-B6 -176°; C3-C5-B6-O7 33°; C5-B6-O7-H19 -3°; C5-B6-O8-H20 -177°; hydrogen bond O7-H···O4 2.00 Å | 1.54
3: C2-C3-O4-H16 63°; C2-C3-C5-B6 -61°; C3-C5-B6-O7 36°; C5-B6-O7-H19 8°; C5-B6-O8-H20 -177° | 2.91
4: C2-C3-O4-H16 66°; C2-C3-C5-B6 63°; C3-C5-B6-O7 36°; C5-B6-O7-H19 -2°; C5-B6-O8-H20 5° | 5.38

N#C[C@@](O)(CB(O)O)c1cccs1

1: C2-C3-O4-H14 -67°; C2-C3-C5-B6 -174°; C3-C5-B6-O7 -141°; C5-B6-O7-H17 -176°; C5-B6-O8-H18 -3°; hydrogen bond O8-H···O4 1.99 Å | 0.00
2: C2-C3-O4-H14 -73°; C2-C3-C5-B6 61°; C3-C5-B6-O7 -50°; C5-B6-O7-H17 1°; C5-B6-O8-H18 178° | 0.20
3: C2-C3-O4-H14 173°; C2-C3-C5-B6 -179°; C3-C5-B6-O7 30°; C5-B6-O7-H17 180°; C5-B6-O8-H18 4°; hydrogen bond O4-H···O7 1.97 Å | 1.21

N#C[C@@](O)(CBr)C1CC1

1: C2-C3-O4-H10 69°; C2-C3-C5-Br6 -65°; C2-C3-C7-C8 36° | 0.00
2: C2-C3-O4-H10 -77°; C2-C3-C5-Br6 61°; C2-C3-C7-C8 45° | 1.23
3: C2-C3-O4-H10 -70°; C2-C3-C5-Br6 -59°; C2-C3-C7-C8 38° | 1.89
4: C2-C3-O4-H10 -47°; C2-C3-C5-Br6 63°; C2-C3-C7-C8 91° | 2.30
5: C2-C3-O4-H10 -37°; C2-C3-C5-Br6 -56°; C2-C3-C7-C8 89° | 2.98

N#C[C@@](O)(CBr)c1ccc(Cl)cc1

1: C2-C3-O4-H14 69°; C2-C3-C5-Br6 -65°; C2-C3-C7-C8 148° | 0.00
2: C2-C3-O4-H14 -69°; C2-C3-C5-Br6 62°; C2-C3-C7-C8 -16° | 1.52
3: C2-C3-O4-H14 -59°; C2-C3-C5-Br6 -58°; C2-C3-C7-C8 -25° | 2.17
4: C2-C3-O4-H14 -66°; C2-C3-C5-Br6 179°; C2-C3-C7-C8 148° | 2.19
5: C2-C3-O4-H14 51°; C2-C3-C5-Br6 61°; C2-C3-C7-C8 159° | 2.65

N#CC(O)(CC(=O)O)CC(=O)O

1: C2-C3-O4-H13 -66°; C2-C3-C5-C6 59°; C3-C5-C6-O7 14°; C5-C6-O8-H16 -179°; C2-C3-C9-C10 65°; hydrogen bond O4-H···O11 1.96 Å | 0.00
2: C2-C3-O4-H13 72°; C2-C3-C5-C6 -65°; C3-C5-C6-O7 -25°; C5-C6-O8-H16 178°; C2-C3-C9-C10 -176°; hydrogen bond O4-H···O7 1.89 Å; hydrogen bond O12-H···O4 1.84 Å | 1.19
3: C2-C3-O4-H13 -67°; C2-C3-C5-C6 -166°; C3-C5-C6-O7 121°; C5-C6-O8-H16 -180°; C2-C3-C9-C10 65°; hydrogen bond O4-H···O11 1.95 Å | 1.74
4: C2-C3-O4-H13 67°; C2-C3-C5-C6 -46°; C3-C5-C6-O7 135°; C5-C6-O8-H16 179°; C2-C3-C9-C10 -64°; hydrogen bond O4-H···O11 1.95 Å | 2.01
5: C2-C3-O4-H13 164°; C2-C3-C5-C6 -167°; C3-C5-C6-O7 21°; C5-C6-O8-H16 -179°; C2-C3-C9-C10 -171°; hydrogen bond O4-H···O7 1.89 Å | 2.45